# Enthalpies of isomers of C18H26N2OS, calculated (isolated molecules, 298.15 K, machine-learned potential, ±0.3 kcal/mol)

isomer                                         relative enthalpy (kcal/mol)
C=C(NN)[C@@]12CCCCS[C@@H]1CCC[C@H]2Oc1ccccc1   0.0
C=C(NN)[C@@]12CCCCS[C@H]1CCC[C@H]2Oc1ccccc1    0.3
C=C(NN)[C@@]12CCCCS[C@@H]1CCC[C@@H]2Oc1ccccc1  1.1
C=C(NN)[C@@]12CCCCS[C@H]1CCC[C@@H]2Oc1ccccc1   1.9